Distorted molecules, calculated positions (Å), relaxed positions (Å), forces (eV/Å, ±0.009) and work on the way back, half of force times distance (eV). Atoms in the order of the SMILES, hydrogens last

**C=C[C@H](C)O**

atom x y z x0 y0 z0 Fx Fy Fz work
C1 -0.613 1.276 -1.572 -0.532 1.186 -1.564 5.280 -12.413 1.958 0.780
C2 -0.137 0.883 -0.347 -0.242 0.889 -0.299 -3.640 2.430 -2.124 0.147
C3 0.368 -0.388 0.080 0.417 -0.387 0.125 3.937 -1.173 -1.191 0.069
C4 -0.365 -1.166 1.145 -0.421 -1.159 1.121 -1.690 -0.559 -2.346 0.074
O5 1.664 -0.042 0.684 1.658 -0.115 0.777 1.017 -0.225 1.202 0.061
H6 -0.397 0.519 -2.440 -0.304 0.493 -2.365 -0.617 1.432 1.508 0.009
H7 -0.861 2.104 -1.847 -1.009 2.116 -1.835 -3.171 9.477 -2.462 0.277
H8 -0.433 1.577 0.412 -0.468 1.589 0.498 0.502 0.312 0.880 0.031
H9 0.675 -1.037 -0.830 0.592 -1.004 -0.763 -1.109 0.722 1.313 0.102
H10 -1.357 -1.409 0.627 -1.377 -1.437 0.680 1.332 -0.539 0.720 0.013
H11 -0.710 -0.590 1.949 -0.604 -0.546 2.003 0.119 1.178 1.251 0.066
H12 0.205 -2.021 1.512 0.105 -2.060 1.430 -0.264 0.050 -0.353 0.027
H13 2.346 0.524 0.254 2.182 0.436 0.191 -1.697 -0.692 -0.358 0.181

Sum of the work: 1.837 eV. Energy above the relaxed shape: 1.813 eV

**C=C/C=N\C1CC1**

atom x y z x0 y0 z0 Fx Fy Fz work
C1 0.036 2.461 1.920 0.126 2.527 2.033 0.205 9.356 7.959 0.768
C2 -0.149 1.548 1.128 -0.113 1.513 1.194 -4.865 -7.041 -4.111 -0.100
C3 0.921 0.701 0.655 0.989 0.765 0.587 3.636 0.618 -2.075 0.214
N4 0.957 -0.254 -0.222 0.946 -0.235 -0.208 -2.705 0.361 0.777 0.024
C5 -0.464 -0.774 -0.708 -0.294 -0.787 -0.625 7.858 -1.539 2.977 0.801
C6 -0.297 -2.355 -0.709 -0.284 -2.276 -0.855 -1.328 4.980 -2.546 0.374
C7 -0.260 -1.320 -1.962 -0.309 -1.343 -2.026 -1.767 -2.397 -5.695 0.253
H8 -0.771 3.259 2.542 -0.676 3.087 2.489 1.972 -2.817 -2.319 0.397
H9 1.032 2.712 2.282 1.140 2.816 2.280 0.057 -0.004 -0.318 0.003
H10 -1.261 1.221 1.008 -1.132 1.242 0.961 2.069 0.547 -0.424 0.149
H11 2.019 1.169 0.822 1.984 1.116 0.856 -2.430 -1.121 0.214 0.076
H12 -1.189 -0.297 -0.225 -1.220 -0.358 -0.265 -3.393 1.546 1.035 -0.015
H13 -1.188 -2.862 -0.597 -1.182 -2.822 -0.613 -1.248 -1.324 0.084 -0.031
H14 0.648 -2.722 -0.728 0.647 -2.775 -0.637 2.345 -1.235 1.147 0.084
H15 0.793 -1.237 -2.647 0.604 -1.223 -2.587 -3.297 -0.030 2.342 0.382
H16 -1.304 -1.374 -2.576 -1.225 -1.244 -2.585 2.890 0.103 0.949 0.117

Sum of the work: 3.495 eV. Energy above the relaxed shape: 3.775 eV

**COC(=O)[C@@H]1CC[C@H](C(=O)O)CC1**

atom x y z x0 y0 z0 Fx Fy Fz work
C1 2.086 3.673 0.185 2.150 3.661 0.173 6.179 1.306 -0.524 0.193
O2 1.263 2.732 0.586 1.225 2.659 0.607 -4.092 -4.319 1.694 0.253
C3 0.638 1.905 -0.311 0.700 1.921 -0.389 3.657 3.406 -6.324 0.387
O4 0.927 2.096 -1.574 0.967 2.098 -1.550 -1.454 -1.001 5.171 0.032
C5 -0.214 0.848 0.167 -0.216 0.851 0.152 -1.297 -1.021 0.457 -0.004
C6 0.628 -0.289 0.801 0.620 -0.259 0.804 -0.039 2.868 1.000 0.045
C7 -0.267 -1.305 1.365 -0.285 -1.348 1.367 -0.562 -3.241 0.399 0.075
C8 -1.228 -1.907 0.272 -1.198 -1.933 0.284 1.191 -0.361 1.388 0.031
C9 -0.555 -2.728 -0.730 -0.431 -2.760 -0.724 4.083 -3.321 -1.182 0.303
O10 -0.573 -2.778 -1.932 -0.571 -2.726 -1.919 -1.074 0.979 0.523 0.028
O11 0.383 -3.665 -0.120 0.440 -3.606 -0.131 -1.449 1.494 0.416 0.000
C12 -1.983 -0.848 -0.360 -2.001 -0.833 -0.406 -3.162 1.268 -2.413 0.093
C13 -1.126 0.259 -0.945 -1.108 0.281 -0.944 -0.347 1.716 0.309 0.016
H14 2.496 4.194 1.115 2.491 4.155 1.076 -0.664 -0.641 -1.233 0.038
H15 1.673 4.379 -0.468 1.659 4.367 -0.490 -0.743 0.977 -0.996 0.010
H16 3.051 3.204 -0.370 2.984 3.203 -0.353 -2.097 1.060 1.077 0.079
H17 -0.872 1.261 0.918 -0.826 1.311 0.933 -0.113 0.188 0.588 0.007
H18 1.322 -0.561 0.065 1.291 -0.685 0.051 0.760 -1.268 -1.214 0.075
H19 1.275 0.147 1.579 1.243 0.159 1.594 -0.393 -0.079 -0.004 0.006
H20 -1.008 -0.887 2.100 -0.921 -0.917 2.144 1.168 -0.288 -0.252 0.050
H21 0.366 -2.186 1.780 0.307 -2.135 1.828 -1.329 1.576 -0.263 0.073
H22 -1.883 -2.610 0.747 -1.883 -2.642 0.759 -0.489 -0.397 0.592 0.010
H23 0.874 -4.104 -0.824 0.848 -4.110 -0.847 -0.399 0.214 -0.245 0.007
H24 -2.637 -1.288 -1.211 -2.588 -1.259 -1.217 1.030 0.686 1.271 0.031
H25 -2.719 -0.404 0.339 -2.700 -0.421 0.327 0.415 -0.223 -0.117 0.007
H26 -1.778 1.085 -1.413 -1.719 1.072 -1.376 1.067 -1.284 0.695 0.053
H27 -0.452 -0.112 -1.685 -0.480 -0.103 -1.749 0.157 -0.298 -0.813 0.022

Sum of the work: 1.921 eV. Energy above the relaxed shape: 1.975 eV

**CN(C)COCCCl**

atom x y z x0 y0 z0 Fx Fy Fz work
C1 1.702 -1.278 -0.608 1.732 -1.490 -0.660 2.210 -12.602 -12.908 1.705
N2 1.048 -0.360 -1.188 1.147 -0.327 -1.307 8.023 6.978 -4.858 0.801
C3 1.941 0.829 -0.986 1.933 0.873 -1.069 0.217 2.650 -6.356 0.321
C4 -0.131 -0.091 -0.971 -0.227 -0.159 -1.010 -14.211 -0.670 0.092 0.703
O5 -0.455 0.109 0.408 -0.440 0.105 0.381 2.245 0.543 -0.028 0.016
C6 -1.781 0.221 0.685 -1.806 0.274 0.672 -0.555 0.134 -2.157 0.025
C7 -1.779 0.501 2.085 -1.909 0.541 2.154 -3.196 2.405 3.488 0.376
Cl8 -3.611 0.626 2.670 -3.619 0.768 2.604 0.896 0.095 -0.559 0.022
H9 2.852 -1.750 -1.198 2.731 -1.654 -1.061 -3.124 2.070 1.573 0.396
H10 1.831 -1.332 0.258 1.807 -1.375 0.428 1.972 -0.354 13.378 1.121
H11 1.059 -2.377 -0.968 1.126 -2.367 -0.875 1.546 2.514 1.543 0.136
H12 2.975 0.700 -1.487 2.933 0.727 -1.474 -1.741 -0.256 1.003 0.040
H13 1.535 1.837 -1.514 1.473 1.714 -1.584 0.441 -2.454 0.872 0.107
H14 2.018 1.124 -0.033 2.018 1.118 -0.005 0.452 0.485 3.795 0.052
H15 -0.892 -1.112 -1.161 -0.771 -1.069 -1.280 2.006 2.116 -0.201 0.179
H16 -0.701 0.737 -1.626 -0.622 0.682 -1.589 1.784 -1.346 1.334 0.132
H17 -2.352 -0.642 0.315 -2.377 -0.625 0.414 0.077 -0.471 0.777 0.033
H18 -2.247 1.010 0.129 -2.228 1.115 0.110 -0.198 1.050 -0.403 0.057
H19 -1.386 1.456 2.548 -1.375 1.446 2.424 -0.077 -1.162 -1.391 0.092
H20 -1.563 -0.299 2.695 -1.526 -0.296 2.728 1.232 -1.724 1.010 0.037

Sum of the work: 6.350 eV. Energy above the relaxed shape: 6.344 eV

**CC#CC(=O)C(=O)[S@](C)=O**

atom x y z x0 y0 z0 Fx Fy Fz work
C1 0.466 2.947 2.566 0.391 2.891 2.505 -3.341 -3.413 -1.602 0.270
C2 0.014 2.136 1.187 0.058 2.171 1.287 1.982 6.250 10.344 0.670
C3 -0.064 1.562 0.204 -0.216 1.595 0.260 -1.102 -5.234 -8.405 -0.238
C4 -0.375 0.740 -1.000 -0.514 0.844 -0.924 -0.404 5.856 -0.683 0.307
O5 -0.606 1.394 -2.101 -0.668 1.299 -2.033 0.842 -4.269 4.034 0.314
C6 -0.611 -0.713 -0.623 -0.736 -0.664 -0.744 -0.277 0.161 -5.604 0.360
O7 -1.411 -1.171 0.091 -1.362 -1.140 0.156 -0.943 -0.114 2.411 0.053
S8 0.081 -1.736 -2.146 -0.011 -1.620 -2.168 0.647 6.253 -0.940 0.343
C9 0.120 -2.987 -1.168 0.049 -3.159 -1.249 -6.505 -9.104 -6.067 1.260
O10 1.452 -1.113 -2.161 1.372 -1.102 -2.290 -0.380 -0.536 -0.664 0.055
H11 1.500 3.114 2.394 1.461 3.085 2.540 0.924 -0.329 0.685 0.037
H12 0.030 2.286 3.462 0.115 2.311 3.382 1.771 1.452 -1.904 0.170
H13 -0.030 3.897 2.618 -0.131 3.845 2.535 -0.368 0.337 -0.232 0.019
H14 0.593 -3.843 -1.981 0.454 -3.903 -1.929 -1.485 1.532 2.480 0.122
H15 -1.021 -3.322 -0.829 -0.960 -3.425 -0.946 2.991 0.760 -1.106 0.117
H16 0.695 -3.006 -0.449 0.696 -3.032 -0.385 5.647 0.398 7.253 0.230

Sum of the work: 4.088 eV. Energy above the relaxed shape: 4.266 eV

**C=C(C)[C@H]1CN1C(=O)O**

atom x y z x0 y0 z0 Fx Fy Fz work
C1 0.174 0.171 2.057 0.203 0.230 2.048 4.409 5.826 -1.205 0.241
C2 0.554 0.710 0.838 0.536 0.734 0.862 -0.184 -0.448 3.883 0.043
C3 1.451 1.902 0.661 1.395 1.950 0.686 -1.931 2.664 2.978 0.155
C4 0.086 0.084 -0.352 0.083 0.108 -0.406 -1.382 1.256 -2.605 0.087
C5 0.813 -1.010 -0.972 0.762 -1.101 -0.979 -0.614 -2.075 1.288 0.106
N6 -0.561 -1.197 -0.272 -0.539 -1.205 -0.348 0.331 -1.277 -1.820 0.078
C7 -1.627 -1.562 -1.195 -1.638 -1.481 -1.143 -0.140 7.776 7.903 0.521
O8 -1.630 -2.283 -2.054 -1.675 -2.291 -2.034 -0.359 -4.402 -4.980 -0.024
O9 -2.774 -0.717 -0.707 -2.702 -0.757 -0.745 2.527 -2.160 -1.222 0.157
H10 0.598 0.692 2.960 0.555 0.686 2.963 -0.680 -0.849 -0.875 0.016
H11 -0.417 -0.610 2.127 -0.425 -0.647 2.118 -2.711 -3.535 0.333 0.075
H12 2.287 1.739 0.080 2.290 1.712 0.108 1.819 -0.613 -1.177 -0.005
H13 0.897 2.758 0.181 0.859 2.729 0.140 0.300 -0.916 0.171 0.004
H14 1.780 2.405 1.683 1.702 2.354 1.648 -0.558 -1.440 -1.909 0.092
H15 -0.335 0.792 -1.103 -0.330 0.791 -1.142 0.156 -0.435 0.571 -0.011
H16 0.768 -1.183 -2.020 0.790 -1.218 -2.054 0.124 0.106 -0.645 0.010
H17 1.563 -1.558 -0.400 1.569 -1.550 -0.420 0.015 0.471 -0.315 0.005
H18 -3.440 -1.060 -1.288 -3.435 -1.044 -1.301 -1.120 0.050 -0.369 0.000

Sum of the work: 1.551 eV. Energy above the relaxed shape: 1.576 eV